Proton affinities (computed, isolated molecules, 298.15 K, ±0.5 kcal/mol)

N#CC=Cc1ccc(C#N)cc1:

ion formed,atom,proton affinity (kcal/mol)
N#CC=Cc1ccc(C#[NH+])cc1,N,192.1
N#Cc1ccc(C=CC#[NH+])cc1,N,191.7

N#CC=Cc1ccc([N+](=O)[O-])cc1:

ion formed,atom,proton affinity (kcal/mol)
[NH+]#CC=Cc1ccc([N+](=O)[O-])cc1,N,190.9

C#CC=CC(=O)CC(C)C:

ion formed,atom,proton affinity (kcal/mol)
C#CC=CC(=[OH+])CC(C)C,O,207.3

C#CC=CC(=O)CCC(C)=O:

ion formed,atom,proton affinity (kcal/mol)
C#CC=CC(=[OH+])CCC(C)=O,O,215.9

C#CC=CC(=O)Cc1ccc(Cl)cc1:

ion formed,atom,proton affinity (kcal/mol)
C#CC=CC(=[OH+])Cc1ccc(Cl)cc1,O,206.2

C#CC=CC(=O)Cc1ccc(OC)cc1:

ion formed,atom,proton affinity (kcal/mol)
C#CC=CC(=[OH+])Cc1ccc(OC)cc1,O,211.3
C#CC=CC(=O)Cc1ccc([OH+]C)cc1,O,189.5

C#CC=CC(C)=O:

ion formed,atom,proton affinity (kcal/mol)
C#CC=CC(C)=[OH+],O,204.1

C#CCC(=O)C=C:

ion formed,atom,proton affinity (kcal/mol)
C#CCC(=[OH+])C=C,O,201.9

C#CCC(=O)C=CC(=O)O:

ion formed,atom,proton affinity (kcal/mol)
C#CCC(=[OH+])C=CC(=O)O,O,197.0

C#CCC(=O)C=CCC=C:

ion formed,atom,proton affinity (kcal/mol)
C#CCC(=[OH+])C=CCC=C,O,207.6

C#CCC(=O)C=CCCO:

ion formed,atom,proton affinity (kcal/mol)
C#CCC(=[OH+])C=CCCO,O,213.7

C#CCC(=O)C=CCCl:

ion formed,atom,proton affinity (kcal/mol)
C#CCC(=[OH+])C=CCCl,O,204.2